## Bond lengths and angles (computed, gas phase, atoms numbered as in the SMILES, hydrogens last)

### O=[N+]([O-])C(F)(F)C1(CCO)CCCC1

| bond | length (Å) |
| --- | --- |
| O1=N2 | 1.215 |
| N2-O3 | 1.217 |
| N2-C4 | 1.538 |
| C4-F5 | 1.334 |
| C4-F6 | 1.335 |
| C4-C7 | 1.519 |
| C7-C8 | 1.536 |
| C8-C9 | 1.523 |
| C9-O10 | 1.421 |
| C7-C11 | 1.554 |
| C11-C12 | 1.527 |
| C12-C13 | 1.524 |
| C13-C14 | 1.529 |
| C14-C7 | 1.560 |

| angle | value (degrees) |
| --- | --- |
| O1-N2-O3 | 127.0 |
| O1-N2-C4 | 116.7 |
| O3-N2-C4 | 116.3 |
| N2-C4-F5 | 106.2 |
| N2-C4-F6 | 105.9 |
| N2-C4-C7 | 111.6 |
| F5-C4-F6 | 107.4 |
| F5-C4-C7 | 112.3 |
| F6-C4-C7 | 113.1 |
| C4-C7-C8 | 112.2 |
| C4-C7-C11 | 110.3 |
| C4-C7-C14 | 108.0 |
| C8-C7-C11 | 109.5 |
| C8-C7-C14 | 111.8 |

### CCC(=O)/N=C\C(C)C

| bond | length (Å) |
| --- | --- |
| C1-C2 | 1.517 |
| C2-C3 | 1.508 |
| C3=O4 | 1.210 |
| C3-N5 | 1.406 |
| N5=C6 | 1.270 |
| C6-C7 | 1.502 |
| C7-C8 | 1.529 |
| C7-C9 | 1.525 |

| angle | value (degrees) |
| --- | --- |
| C1-C2-C3 | 112.9 |
| C2-C3-O4 | 124.0 |
| C2-C3-N5 | 113.7 |
| O4-C3-N5 | 122.1 |
| C3-N5-C6 | 120.5 |
| N5-C6-C7 | 127.8 |
| C6-C7-C8 | 108.7 |
| C6-C7-C9 | 109.9 |
| C8-C7-C9 | 111.2 |

### NCC[C@@H](Cl)C1CCC1

| bond | length (Å) |
| --- | --- |
| N1-C2 | 1.463 |
| C2-C3 | 1.520 |
| C3-C4 | 1.516 |
| C4-Cl5 | 1.807 |
| C4-C6 | 1.505 |
| C6-C7 | 1.549 |
| C7-C8 | 1.544 |
| C8-C9 | 1.545 |
| C9-C6 | 1.542 |

| angle | value (degrees) |
| --- | --- |
| N1-C2-C3 | 110.0 |
| C2-C3-C4 | 113.7 |
| C3-C4-Cl5 | 109.6 |
| C3-C4-C6 | 113.0 |
| Cl5-C4-C6 | 108.6 |
| C4-C6-C7 | 117.0 |
| C4-C6-C9 | 118.9 |
| C7-C6-C9 | 88.3 |
| C6-C7-C8 | 88.1 |
| C7-C8-C9 | 88.4 |
| C8-C9-C6 | 88.3 |

### CC(C)/C=N/OC(=O)CC(N)=O

| bond | length (Å) |
| --- | --- |
| C1-C2 | 1.527 |
| C2-C3 | 1.527 |
| C2-C4 | 1.493 |
| C4=N5 | 1.272 |
| N5-O6 | 1.429 |
| O6-C7 | 1.355 |
| C7=O8 | 1.200 |
| C7-C9 | 1.508 |
| C9-C10 | 1.525 |
| C10-N11 | 1.351 |
| C10=O12 | 1.215 |

| angle | value (degrees) |
| --- | --- |
| C1-C2-C3 | 111.1 |
| C1-C2-C4 | 109.7 |
| C3-C2-C4 | 109.7 |
| C2-C4-N5 | 119.4 |
| C4-N5-O6 | 108.3 |
| N5-O6-C7 | 112.5 |
| O6-C7-O8 | 125.0 |
| O6-C7-C9 | 108.9 |
| O8-C7-C9 | 126.1 |
| C7-C9-C10 | 116.3 |
| C9-C10-N11 | 116.0 |
| C9-C10-O12 | 119.9 |
| N11-C10-O12 | 124.0 |